A distorted molecule, computed positions (Å), relaxed positions (Å), forces (eV/Å, ±0.009) and work on the way back, half of force times distance (eV). Atoms in the order of the SMILES, hydrogens last

CC(=O)C[C@@H](O)[C@H]1CO1

atom x y z x0 y0 z0 Fx Fy Fz work
C1 -2.062 -1.825 -1.473 -2.088 -1.827 -1.445 -0.923 -0.204 0.880 0.025
C2 -1.409 -0.531 -1.093 -1.410 -0.527 -1.116 -0.101 -0.037 -0.791 0.009
O3 -1.826 0.512 -1.558 -1.819 0.532 -1.553 0.026 0.330 0.206 0.004
C4 -0.211 -0.609 -0.200 -0.205 -0.600 -0.209 0.846 0.814 -0.006 0.006
C5 0.592 0.742 -0.094 0.552 0.716 -0.094 -1.972 -1.364 0.518 0.057
O6 -0.267 1.766 0.369 -0.275 1.738 0.417 0.128 0.131 0.178 0.002
C7 1.759 0.534 0.809 1.737 0.533 0.815 -0.014 0.462 0.587 0.002
C8 2.044 1.458 1.904 2.017 1.441 1.922 -0.839 -0.432 0.027 0.015
O9 1.457 0.168 2.156 1.447 0.146 2.158 0.090 -0.184 -0.176 0.001
H10 -1.404 -2.421 -2.085 -1.433 -2.423 -2.084 0.193 -0.133 -0.318 -0.003
H11 -3.029 -1.638 -1.966 -3.025 -1.639 -1.959 0.589 -0.080 0.087 0.002
H12 -2.247 -2.408 -0.553 -2.262 -2.402 -0.536 0.066 0.125 -0.366 -0.003
H13 0.444 -1.403 -0.570 0.451 -1.400 -0.560 -0.017 -0.025 -0.001 0.000
H14 -0.543 -0.920 0.782 -0.547 -0.895 0.788 -0.022 -0.003 0.385 0.001
H15 0.939 0.963 -1.067 0.935 1.000 -1.083 0.559 0.408 -1.212 0.016
H16 -1.043 1.799 -0.215 -1.014 1.799 -0.197 0.535 -0.228 0.087 0.009
H17 2.587 -0.010 0.384 2.563 -0.013 0.371 0.112 -0.177 -0.179 0.000
H18 1.331 2.240 2.081 1.339 2.264 2.093 0.080 0.405 -0.051 0.005
H19 3.032 1.555 2.281 3.036 1.555 2.268 0.664 0.193 0.145 0.000

Sum of the work: 0.148 eV. Energy above the relaxed shape: 0.148 eV